## Dissociation curves of CC(N)=O and CBr, C···Br (computed, isolated molecules, molecules kept rigid in the shapes that they have in contact, zero with the same shapes far apart, from a machine-learned potential, ±0.1 kcal/mol)

distance (Å),energy (kcal/mol)
3.21,-2.3
3.41,-4.3
3.61,-4.8
3.81,-4.5
4.01,-4.0
4.31,-3.1
4.61,-2.4
5.11,-1.6
5.61,-1.0
6.61,-0.5
7.61,-0.3
9.61,-0.1